A distorted molecule: computed positions (Å) and forces (eV/Å, ±0.009); atoms in the order of the SMILES, hydrogens last

# CC[C@@H]1CC[C@H](OC)C1

Energy above the relaxed shape: 0.248 eV

atom,x (Å),y (Å),z (Å),Fx (eV/Å),Fy (eV/Å),Fz (eV/Å)
C1,2.949,-0.911,-0.292,0.037,-0.034,-0.032
C2,1.806,-0.502,-1.209,-0.004,-0.007,0.012
C3,0.436,-0.821,-0.634,0.152,-0.214,0.731
C4,-0.735,-0.459,-1.547,0.057,0.142,0.272
C5,-1.930,-0.523,-0.604,0.196,0.052,0.076
C6,-1.426,0.127,0.684,0.342,-0.334,0.558
O7,-1.786,1.502,0.638,0.220,-0.124,-0.024
C8,-1.552,2.156,1.861,0.016,0.049,-0.003
C9,0.138,-0.109,0.738,-1.924,3.008,-4.826
H10,3.918,-0.700,-0.745,-0.022,0.000,0.013
H11,2.904,-0.380,0.658,-0.008,0.022,0.019
H12,2.909,-1.980,-0.075,-0.003,0.015,-0.007
H13,1.857,0.571,-1.413,0.002,0.003,0.008
H14,1.914,-1.008,-2.172,0.000,0.011,-0.006
H15,0.385,-1.899,-0.435,0.029,-0.056,-0.126
H16,-0.822,-1.124,-2.406,0.033,-0.013,0.019
H17,-0.606,0.561,-1.919,-0.009,-0.004,-0.001
H18,-2.821,-0.015,-0.966,-0.013,0.015,0.008
H19,-2.185,-1.566,-0.407,0.008,-0.003,0.014
H20,-1.886,-0.318,1.574,-0.159,0.025,-0.018
H21,-0.495,2.134,2.142,-0.018,-0.002,-0.005
H22,-2.135,1.698,2.667,-0.011,-0.017,0.012
H23,-1.862,3.190,1.739,0.003,-0.017,0.005
H24,0.576,0.919,0.639,-0.117,-0.809,0.404
H25,0.478,-0.582,1.554,1.187,-1.708,2.896